## Bond dissociation enthalpies (calculated, isolated molecules, 298.15 K, ±0.02 eV)

### C=Cc1coc(Br)n1

bond: radicals formed | bond dissociation enthalpy (eV)
C-C: [CH]=C + Brc1n[c]co1 | 5.417
C-H: C=Cc1[c]oc(Br)n1 + [H] | 5.276
C-H: [CH]=Cc1coc(Br)n1 + [H] | 4.906
C-H: C=[C]c1coc(Br)n1 + [H] | 4.790
C-Br: C=Cc1co[c]n1 + [Br] | 3.643

### COC1CCN(CO)C(=O)C1

O-H: COC1CCN(C[O])C(=O)C1 + [H] | 4.641
C-H: COC1[CH]CN(CO)C(=O)C1 + [H] | 4.393
C-H: [CH2]OC1CCN(CO)C(=O)C1 + [H] | 4.175
C-H: COC1[CH]C(=O)N(CO)CC1 + [H] | 4.146
C-H: CO[C]1CCN(CO)C(=O)C1 + [H] | 4.138
C-N: COC1CC[N]C(=O)C1 + [CH2]O | 4.121
C-O: [CH2]N1CCC(OC)CC1=O + [OH] | 4.025
C-H: COC1CCN([CH]O)C(=O)C1 + [H] | 4.021
C-H: COC1C[CH]N(CO)C(=O)C1 + [H] | 3.987
C-O: C[O] + O=C1C[CH]CCN1CO | 3.754
C-O: [CH3] + [O]C1CCN(CO)C(=O)C1 | 3.702